## Computed dissociation curves of CC(=N)OC[SiH3] and N (ammonia), N···H (gas phase, molecules kept rigid in the shapes that they have in contact, zero with the same shapes far apart, ±0.4 kJ/mol)

| distance (Å) | energy (kJ/mol) |
| --- | --- |
| 1.86 | -9 |
| 2.06 | -17 |
| 2.26 | -19 |
| 2.46 | -18 |
| 2.66 | -15 |
| 2.96 | -12 |
| 3.26 | -9 |
| 3.76 | -5 |
| 4.26 | -3 |
| 5.26 | -1 |
| 6.26 | -1 |
| 8.26 | 0 |